## Calculated effects of one substituent (isolated molecules, 298.15 K, from a machine-learned potential, ±2 kJ/mol)

### Bond dissociation enthalpy

substituent: molecule | product | bond dissociation enthalpy (kJ/mol)
cyclopropyl: COc1ccc(-c2ccc(C3CC3)s2)cc1 | COc1ccc(-c2[c]cc(C3CC3)s2)cc1 + [H] | 480.0
propargyl: C#CCc1ccc(-c2ccc(OC)cc2)s1 | C#CCc1c[c]c(-c2ccc(OC)cc2)s1 + [H] | 480.8
2-hydroxyethyl: COc1ccc(-c2ccc(CCO)s2)cc1 | COc1ccc(-c2[c]cc(CCO)s2)cc1 + [H] | 480.9
H: 2-(4-methoxyphenyl)thiophene (COc1ccc(-c2cccs2)cc1) | COc1ccc(-c2[c]ccs2)cc1 + [H] | 481.3
hydroxymethyl: COc1ccc(-c2ccc(CO)s2)cc1 | COc1ccc(-c2[c]cc(CO)s2)cc1 + [H] | 481.3
propynyl: CC#Cc1ccc(-c2ccc(OC)cc2)s1 | CC#Cc1c[c]c(-c2ccc(OC)cc2)s1 + [H] | 481.4
fluoromethyl: COc1ccc(-c2ccc(CF)s2)cc1 | COc1ccc(-c2[c]cc(CF)s2)cc1 + [H] | 482.2
ethynyl: C#Cc1ccc(-c2ccc(OC)cc2)s1 | C#Cc1c[c]c(-c2ccc(OC)cc2)s1 + [H] | 482.2

methoxy: COCc1ccc(OC)cc1 | COCc1[c]cc(OC)cc1 + [H] | 470.4
amino: COCc1ccc(N)cc1 | COCc1[c]cc(N)cc1 + [H] | 470.7
H: methoxymethylbenzene (COCc1ccccc1) | COCc1[c]cccc1 + [H] | 471.2
formyl: COCc1ccc(C=O)cc1 | COCc1[c]cc(C=O)cc1 + [H] | 471.2
methyl: COCc1ccc(C)cc1 | COCc1[c]cc(C)cc1 + [H] | 471.7
trifluoromethoxy: COCc1ccc(OC(F)(F)F)cc1 | COCc1[c]cc(OC(F)(F)F)cc1 + [H] | 473.4
cyano: COCc1ccc(C#N)cc1 | COCc1[c]cc(C#N)cc1 + [H] | 474.2

### Proton affinity

substituent: molecule | product | proton affinity (kJ/mol)
bromo: CS(=O)(=O)COCBr | CS(=O)(=O)C[OH+]CBr | 739.1
mercapto: CS(=O)(=O)COCS | CS(=O)(=O)C[OH+]CS | 772.0
formyl: CS(=O)(=O)COCC=O | CS(=O)(=O)C[OH+]CC=O | 774.6
hydroxymethyl: CS(=O)(=O)COCCO | CS(=O)(=O)C[OH+]CCO | 794.9
isopropyl: CC(C)COCS(C)(=O)=O | CC(C)C[OH+]CS(C)(=O)=O | 801.5
tert-butyl: CC(C)(C)COCS(C)(=O)=O | CC(C)(C)C[OH+]CS(C)(=O)=O | 803.6
cyclopropyl: CS(=O)(=O)COCC1CC1 | CS(=O)(=O)C[OH+]CC1CC1 | 809.0
phenyl: CS(=O)(=O)COCc1ccccc1 | CS(=O)(=O)C[OH+]Cc1ccccc1 | 811.5